Relaxed molecules, calculated positions (Å). Atoms in no particular order

26
C10H12BrNO2
H -2.218 -0.831 -1.270
C 1.212 2.522 -0.657
H 1.793 -2.857 -0.005
C -0.922 0.691 -0.468
C -0.865 1.816 0.353
H 1.953 1.229 -2.203
Br -3.275 -2.494 1.033
O -0.639 -2.095 0.321
H 0.207 3.585 0.915
H -2.971 0.199 -0.056
C 0.135 -2.632 1.308
N 2.297 3.399 -0.710
O -0.065 -2.449 2.475
C -1.731 -1.321 0.742
H 0.090 -0.369 -2.032
C 1.232 -3.455 0.711
H 2.769 3.421 -1.600
H -1.656 1.993 1.072
H 2.095 4.327 -0.380
H -1.531 -0.882 1.713
H 1.883 -3.814 1.499
C 0.183 2.720 0.265
C 1.163 1.397 -1.483
C -2.044 -0.303 -0.333
H 0.795 -4.294 0.173
C 0.110 0.498 -1.384

Bonds of each atom but hydrogen, with their lengths:
C2: N12 1.396, C22 1.396, C23 1.397
C4: C5 1.394, C24 1.505, C26 1.393
C5: C4 1.394, H18 1.083, C22 1.387
Br7: C14 1.961
O8: C11 1.364, C14 1.403
C11: O8 1.364, O13 1.198, C16 1.496
N12: C2 1.396, H17 1.008, H19 1.005
O13: C11 1.198
C14: Br7 1.961, O8 1.403, H20 1.084, C24 1.513
C16: H3 1.089, C11 1.496, H21 1.083, H25 1.088
C22: C2 1.396, C5 1.387, H9 1.082
C23: C2 1.397, H6 1.082, C26 1.388
C24: H1 1.090, C4 1.505, H10 1.090, C14 1.513
C26: C4 1.393, H15 1.083, C23 1.388

Double bond: C11=O13
Aromatic bonds: C2:C22, C2:C23, C4:C5, C4:C26, C5:C22, C23:C26

C14 [C@H]: H20, Br7, C24 anticlockwise seen from O8

SMILES: CC(=O)O[C@H](Br)Cc1ccc(N)cc1

Atoms in the order of the SMILES: C16, C11, O13, O8, C14, Br7, C24, C4, C26, C23, C2, N12, C22, C5

23
C10H12S
H -1.141 1.994 -0.579
C 1.532 -0.468 1.290
H -1.817 -1.272 1.397
C -2.146 -0.847 -1.338
C 1.873 0.653 0.572
H 1.142 1.357 0.205
C -1.059 -0.273 -0.396
C -1.767 1.104 -0.536
C -0.910 -0.872 0.955
S 2.950 -1.316 1.784
C -2.413 0.588 -1.839
H -3.441 0.873 -2.047
H 0.169 -1.482 2.631
H 5.052 -0.311 1.069
C 0.218 -0.974 1.675
C 3.984 -0.185 1.026
H 3.737 1.634 -0.106
C 3.275 0.813 0.419
H -1.796 0.824 -2.704
H -1.842 -1.602 -2.058
H -2.512 1.229 0.250
H -0.099 -0.241 -0.912
H -2.990 -1.224 -0.759

Bonds of each atom but hydrogen, with their lengths:
C2: C5 1.374, S10 1.724, C15 1.460
C4: C7 1.549, C11 1.543, H20 1.087, H23 1.091
C5: C2 1.374, H6 1.079, C18 1.419
C7: C4 1.549, C8 1.555, C9 1.485, H22 1.090
C8: H1 1.089, C7 1.555, C11 1.543, H21 1.090
C9: H3 1.085, C7 1.485, C15 1.342
S10: C2 1.724, C16 1.710
C11: C4 1.543, C8 1.543, H12 1.087, H19 1.088
C15: C2 1.460, C9 1.342, H13 1.084
C16: S10 1.710, H14 1.076, C18 1.366
C18: C5 1.419, C16 1.366, H17 1.078

Double bond: C9=C15
Aromatic bonds: C2:C5, C2:S10, C5:C18, S10:C16, C16:C18

C15=C9 Z: C2 and C7 on the same side

SMILES: C(=C/C1CCC1)/c1cccs1

Atoms in the order of the SMILES: C15, C9, C7, C8, C11, C4, C2, C5, C18, C16, S10